**Computed vibrations of CC(=O)CC(=O)CC(=O)Cl, C6H7ClO3 (isolated molecules, harmonic)**

Vibrational wavenumbers, cm⁻¹: 27, 47, 64, 69, 144, 184, 203, 267, 319, 383, 432, 456, 486, 504, 548, 624, 769, 787, 853, 879, 934, 998, 1005, 1051, 1187, 1198, 1208, 1272, 1342, 1359, 1402, 1418, 1432, 1474, 1485, 1771, 1772, 1832, 3044, 3057, 3065, 3108, 3116, 3135, 3168
Zero-point energy: 322 kJ/mol
Entropy at 298.15 K (vibrations below 60 cm^-1 counted as 60): 441.6 J/(mol K)
Rotational constants (GHz): 1.527, 0.789, 0.611